## Reaction enthalpies from bond strengths, computed (gas phase, 298.15 K, bond dissociation enthalpies in kcal/mol, machine-learned potential, ±0.6 kcal/mol)

CN(C)NC(=S)N[N+](=O)[O-] + C → CNC(=S)N[N+](=O)[O-] + CNC; broken N-N in CN(C)NC(=S)N[N+](=O)[O-] 55.3, C-H in C 104.7; formed N-C in CNC(=S)N[N+](=O)[O-] 83.1, N-H in CNC 93.8; ΔH 160.0 - 176.9 = -16.9 kcal/mol

COC(=O)c1ccccc1C(=O)O + O → COO + O=Cc1ccccc1C(=O)O; broken O-C in COC(=O)c1ccccc1C(=O)O 97.7, O-H in O 118.6; formed O-O in COO 44.1, C-H in O=Cc1ccccc1C(=O)O 89.7; ΔH 216.3 - 133.8 = 82.5 kcal/mol

CC(C)(C)c1ncccc1Cc1ccccc1 + CCl → Cc1ccccc1 + CC(C)(C)c1ncccc1CCl; broken C-C in CC(C)(C)c1ncccc1Cc1ccccc1 90.3, C-Cl in CCl 83.6; formed C-C in Cc1ccccc1 103.0, C-Cl in CC(C)(C)c1ncccc1CCl 71.3; ΔH 173.9 - 174.3 = -0.4 kcal/mol

C=CC1CCC(=O)C(CC)C1 + BrBr → C=CBr + CCC1CC(Br)CCC1=O; broken C-C in C=CC1CCC(=O)C(CC)C1 99.8, Br-Br in BrBr 46.0; formed C-Br in C=CBr 79.8, C-Br in CCC1CC(Br)CCC1=O 71.8; ΔH 145.8 - 151.6 = -5.8 kcal/mol

NCCCc1ccc(N)cc1 + CCl → C + NCCCc1ccc(N)c(Cl)c1; broken H-C in NCCCc1ccc(N)cc1 112.8, C-Cl in CCl 83.6; formed H-C in C 104.7, C-Cl in NCCCc1ccc(N)c(Cl)c1 98.8; ΔH 196.4 - 203.5 = -7.1 kcal/mol